Dissociation curves of O=C(O)CCS and hydrogen chloride (Cl), O···Cl, calculated (isolated molecules, molecules kept rigid in the shapes that they have in contact, zero with the same shapes far apart, from a machine-learned potential, ±0.1 kcal/mol)

{"distance_angstrom": 2.67, "interaction_energy_kcal_per_mol": -2.3}
{"distance_angstrom": 2.87, "interaction_energy_kcal_per_mol": -6.5}
{"distance_angstrom": 3.07, "interaction_energy_kcal_per_mol": -7.4}
{"distance_angstrom": 3.27, "interaction_energy_kcal_per_mol": -6.9}
{"distance_angstrom": 3.47, "interaction_energy_kcal_per_mol": -5.8}
{"distance_angstrom": 3.77, "interaction_energy_kcal_per_mol": -4.2}
{"distance_angstrom": 4.07, "interaction_energy_kcal_per_mol": -2.8}
{"distance_angstrom": 4.57, "interaction_energy_kcal_per_mol": -1.3}
{"distance_angstrom": 5.07, "interaction_energy_kcal_per_mol": -0.6}
{"distance_angstrom": 6.07, "interaction_energy_kcal_per_mol": -0.1}
{"distance_angstrom": 7.07, "interaction_energy_kcal_per_mol": 0.0}
{"distance_angstrom": 9.07, "interaction_energy_kcal_per_mol": 0.0}